## Electron affinities of radicals (computed, gas phase, 298.15 K, ±0.5 kcal/mol)

radical,anion,electron affinity (kcal/mol)
[CH2]C(=O)NN(Cl)C(=O)O,[CH2-]C(=O)NN(Cl)C(=O)O,61.3
CC(=O)[N]N(C(=O)O)c1ccccc1,CC(=O)[N-]N(C(=O)O)c1ccccc1,76.6
CC(=O)[N]N(Cl)C(=O)O,CC(=O)[N-]N(Cl)C(=O)O,80.8
CC(=O)NN(C([O])=O)c1ccccc1,CC(=O)NN(C(=O)[O-])c1ccccc1,97.3
CC(=O)NN(Cl)C([O])=O,CC(=O)NN(Cl)C(=O)[O-],104.7
CC(=O)ON(C([O])=O)C(F)F,CC(=O)ON(C(=O)[O-])C(F)F,106.1
CC(=O)ON(CC#N)C([O])=O,CC(=O)ON(CC#N)C(=O)[O-],106.3